Effects of one substituent (computed, isolated molecules, 298.15 K, ±0.02 eV):

Bond dissociation enthalpy

| substituent | molecule | product | bond dissociation enthalpy (eV) |
| --- | --- | --- | --- |
| methyl | Cc1cc(Cc2ccccc2)ccn1 | Cc1cc(Cc2ccccc2)[c]cn1 + [H] | 4.915 |
| isopropyl | CC(C)c1cc(Cc2ccccc2)ccn1 | CC(C)c1cc(Cc2ccccc2)[c]cn1 + [H] | 4.918 |
| ethynyl | C#Cc1cc(Cc2ccccc2)ccn1 | C#Cc1cc(Cc2ccccc2)[c]cn1 + [H] | 4.924 |
| vinyl | C=Cc1cc(Cc2ccccc2)ccn1 | C=Cc1cc(Cc2ccccc2)[c]cn1 + [H] | 4.928 |
| methoxy | COc1cc(Cc2ccccc2)ccn1 | COc1cc(Cc2ccccc2)[c]cn1 + [H] | 4.983 |

| substituent | molecule | product | bond dissociation enthalpy (eV) |
| --- | --- | --- | --- |
| dimethylamino | CN(C)c1cscc1S(C)(=O)=O | CN(C)c1cs[c]c1S(C)(=O)=O + [H] | 5.192 |
| hydroxymethyl | CS(=O)(=O)c1cscc1CO | CS(=O)(=O)c1[c]scc1CO + [H] | 5.192 |
| isopropyl | CC(C)c1cscc1S(C)(=O)=O | CC(C)c1cs[c]c1S(C)(=O)=O + [H] | 5.196 |
| H | CS(=O)(=O)c1ccsc1 | CS(=O)(=O)c1[c]scc1 + [H] | 5.208 |
| methoxy | COc1cscc1S(C)(=O)=O | COc1cs[c]c1S(C)(=O)=O + [H] | 5.213 |

Proton affinity

| substituent | molecule | product | proton affinity (eV) |
| --- | --- | --- | --- |
| bromo | CC(=O)OC(CBr)c1ccccc1 | CC(=[OH+])OC(CBr)c1ccccc1 | 8.702 |
| mercapto | CC(=O)OC(CS)c1ccccc1 | CC(=[OH+])OC(CS)c1ccccc1 | 8.817 |
| methylthio | CSCC(OC(C)=O)c1ccccc1 | CSCC(OC(C)=[OH+])c1ccccc1 | 8.854 |
| H | CC(=O)OC(C)c1ccccc1 | CC(=[OH+])OC(C)c1ccccc1 | 8.915 |
| methylsulfonyl | CC(=O)OC(CS(C)(=O)=O)c1ccccc1 | CC(=[OH+])OC(CS(C)(=O)=O)c1ccccc1 | 8.916 |